# Conformers (computed, isolated molecules, atoms numbered as in the SMILES, hydrogens last, from a machine-learned potential, ±0.004 eV)

## C=CCC(=O)O/N=C/C#CC

conformer: shape | ΔE (eV)
1: C1-C2-C3-C4 128°; C2-C3-C4-O5 3°; C3-C4-O6-N7 -1°; C4-O6-N7-C8 180° | 0.000
2: C1-C2-C3-C4 -129°; C2-C3-C4-O5 -3°; C3-C4-O6-N7 0°; C4-O6-N7-C8 -180° | 0.000
3: C1-C2-C3-C4 -130°; C2-C3-C4-O5 -19°; C3-C4-O6-N7 176°; C4-O6-N7-C8 176° | 0.015
4: C1-C2-C3-C4 -129°; C2-C3-C4-O5 -13°; C3-C4-O6-N7 178°; C4-O6-N7-C8 -180° | 0.016
5: C1-C2-C3-C4 -118°; C2-C3-C4-O5 -95°; C3-C4-O6-N7 5°; C4-O6-N7-C8 -175° | 0.030

## COC[C@](O)(C#N)CC(N)=O

1: C1-O2-C3-C4 -173°; O2-C3-C4-O5 -179°; C3-C4-O5-H17 164°; C3-C4-C8-C9 -179°; C4-C8-C9-N10 -137°; hydrogen bond O5-H···O11 1.87 Å | 0.000
2: C1-O2-C3-C4 92°; O2-C3-C4-O5 -69°; C3-C4-O5-H17 165°; C3-C4-C8-C9 -179°; C4-C8-C9-N10 -141°; hydrogen bond O5-H···O11 1.84 Å | 0.023
3: C1-O2-C3-C4 -172°; O2-C3-C4-O5 -175°; C3-C4-O5-H17 79°; C3-C4-C8-C9 -61°; C4-C8-C9-N10 144°; hydrogen bond O5-H···O11 1.88 Å | 0.033
4: C1-O2-C3-C4 170°; O2-C3-C4-O5 -73°; C3-C4-O5-H17 166°; C3-C4-C8-C9 -180°; C4-C8-C9-N10 -143°; hydrogen bond O5-H···O11 1.86 Å | 0.051
5: C1-O2-C3-C4 -179°; O2-C3-C4-O5 52°; C3-C4-O5-H17 -42°; C3-C4-C8-C9 -54°; C4-C8-C9-N10 -72°; hydrogen bond O5-H···O2 2.13 Å; hydrogen bond N10-H···O5 2.23 Å | 0.070

## O=C(Oc1cnc[nH]1)c1ccnc2ncnnc12

1: O1-C2-O3-C4 3°; C2-O3-C4-C5 180°; O1-C2-C9-C10 42°; hydrogen bond N8-H···O1 2.08 Å | 0.000
2: O1-C2-O3-C4 -4°; C2-O3-C4-C5 11°; O1-C2-C9-C10 -32° | 0.018
3: O1-C2-O3-C4 -1°; C2-O3-C4-C5 -175°; O1-C2-C9-C10 128°; hydrogen bond N8-H···O1 2.08 Å | 0.021
4: O1-C2-O3-C4 170°; C2-O3-C4-C5 -72°; O1-C2-C9-C10 -59° | 0.073